Computed positions (bohr), a relaxed molecule. Atoms in the order of the SMILES, hydrogens last

atom,x (bohr),y (bohr),z (bohr)
N1,3.087,0.524,-2.234
C2,0.608,-0.623,-2.466
C3,-1.082,-0.443,-0.188
N4,-0.374,0.719,1.794
N5,-2.119,0.920,3.740
H6,2.876,2.362,-1.747
H7,4.000,-0.268,-0.750
H8,0.841,-2.613,-2.959
H9,-0.371,0.234,-4.068
H10,-2.953,-1.320,-0.307
H11,-3.339,-0.557,3.803
H12,-1.176,1.066,5.386

Bonds of each atom but hydrogen, with their lengths:
N1: C2 2.741, H6 1.913, H7 1.914
C2: N1 2.741, C3 2.842, H8 2.063, H9 2.064
C3: C2 2.842, N4 2.404, H10 2.070
N4: C3 2.404, N5 2.622
N5: N4 2.622, H11 1.917, H12 1.903

Double bond: C3=N4

SMILES: NC/C=N/N